Electron affinities of radicals (computed, isolated molecules, 298.15 K, machine-learned potential, ±0.6 kcal/mol):

radical: anion, electron affinity (kcal/mol)
- [C]#Cc1cccc2cc(N)[nH]c12: [C-]#Cc1cccc2cc(N)[nH]c12, 71.5
- C#Cc1cccc2cc([NH])[nH]c12: C#Cc1cccc2cc([NH-])[nH]c12, 42.7
- C#Cc1cccc2c1[N]C(N)=C2: C#Cc1cccc2cc(N)[n-]c12, 54.9
- [C]#Cc1cccc2cc(NC(C)=O)[nH]c12: [C-]#Cc1cccc2cc(NC(C)=O)[nH]c12, 73.3
- C#Cc1cccc2cc([N]C(C)=O)[nH]c12: C#Cc1cccc2cc([N-]C(C)=O)[nH]c12, 63.2
- C#Cc1cccc2cc(NC([CH2])=O)[nH]c12: C#Cc1cccc2cc(NC([CH2-])=O)[nH]c12, 55.3
- C#Cc1cccc2c1[N]C(NC(C)=O)=C2: C#Cc1cccc2cc(NC(C)=O)[n-]c12, 64.7
- [C]#Cc1cccc2cc(OC(C)=O)[nH]c12: [C-]#Cc1cccc2cc(OC(C)=O)[nH]c12, 75.2
- C#Cc1cccc2cc(OC([CH2])=O)[nH]c12: C#Cc1cccc2cc(OC([CH2-])=O)[nH]c12, 61.9
- C#Cc1cccc2c1[N]C(OC(C)=O)=C2: C#Cc1cccc2cc(OC(C)=O)[n-]c12, 69.2